## Isomers, computed (gas phase, 298.15 K, machine-learned potential, ±0.015 eV)

### C6H11FO2

isomer: ΔH relative to the lowest isomer listed (eV)
COC[C@@H](F)C[C@@H]1CO1: 2.460
COC[C@@H](CF)CC=O: 1.532
C=CC[C@@H](O)[C@H](O)CF: 1.432
CC(=O)OC[C@@H](C)CF: 0.283
CC(=O)OCC(C)(C)F: 0.000

### C13H15NO2

C=CO[C@@H](/C=C\c1ccc(C)cc1)C(N)=O: 0.006
C=CO[C@@H](/C=C/c1ccc(C)cc1)C(N)=O: 0.000